## Bond lengths and angles, calculated (gas phase, atoms numbered as in the SMILES, hydrogens last)

### OB(O)c1ccc2nncnc2c1CO[C@@H]1CC[C@@H]2OCCC[C@H]21

bond: length (Å)
O1-B2: 1.362
B2-O3: 1.366
B2-C4: 1.575
C4:C5: 1.424
C5:C6: 1.368
C6:C7: 1.412
C7:N8: 1.362
N8:N9: 1.299
N9:C10: 1.364
C10:N11: 1.310
N11:C12: 1.357
C12:C13: 1.421
C13-C14: 1.510
C14-O15: 1.423
O15-C16: 1.422
C16-C17: 1.556
C17-C18: 1.543
C18-C19: 1.514
C19-O20: 1.408
O20-C21: 1.423
C21-C22: 1.524
C22-C23: 1.531
C23-C24: 1.516
C13:C4: 1.382
C24-C16: 1.517
C12:C7: 1.412
C24-C19: 1.520
O1-H25: 0.958
O3-H26: 0.958
C5-H27: 1.082
C6-H28: 1.081
C10-H29: 1.081
C14-H30: 1.087
C14-H31: 1.090
C16-H32: 1.097
C17-H33: 1.090
C17-H34: 1.089
C18-H35: 1.088
C18-H36: 1.090
C19-H37: 1.104
C21-H38: 1.098
C21-H39: 1.088
C22-H40: 1.091
C22-H41: 1.092
C23-H42: 1.095
C23-H43: 1.090
C24-H44: 1.096

angle: value (degrees)
O1-B2-O3: 124.6
O1-B2-C4: 118.3
O3-B2-C4: 116.8
B2-C4-C5: 118.7
B2-C4-C13: 121.3
C5-C4-C13: 120.0
C4-C5-C6: 121.8
C5-C6-C7: 118.8
C6-C7-N8: 118.4
C6-C7-C12: 120.4
N8-C7-C12: 121.2
C7-N8-N9: 118.8
N8-N9-C10: 118.3
N9-C10-N11: 127.5

### FC(F)(Cl)c1ccc2ncc3ccccc3c2n1

bond: length (Å)
F1-C2: 1.344
C2-F3: 1.333
C2-Cl4: 1.772
C2-C5: 1.512
C5:C6: 1.402
C6:C7: 1.375
C7:C8: 1.403
C8:N9: 1.382
N9:C10: 1.298
C10:C11: 1.436
C11:C12: 1.407
C12:C13: 1.377
C13:C14: 1.406
C14:C15: 1.378
C15:C16: 1.405
C16:C17: 1.442
C17:N18: 1.347
N18:C5: 1.315
C17:C8: 1.409
C16:C11: 1.405
C6-H19: 1.079
C7-H20: 1.080
C10-H21: 1.086
C12-H22: 1.082
C13-H23: 1.081
C14-H24: 1.081
C15-H25: 1.080

angle: value (degrees)
F1-C2-F3: 107.3
F1-C2-Cl4: 107.9
F1-C2-C5: 110.6
F3-C2-Cl4: 108.5
F3-C2-C5: 111.5
Cl4-C2-C5: 110.8
C2-C5-C6: 120.0
C2-C5-N18: 115.2
C6-C5-N18: 124.8
C5-C6-C7: 117.7
C6-C7-C8: 119.3
C7-C8-N9: 118.4
C7-C8-C17: 118.1
N9-C8-C17: 123.5

### CC(=O)N[C@@H]1[C@@H]2[C@@H]3C[C@]3(NN)[C@H](OC3CCSCC3)[C@]2(Br)C[C@H]1Br

bond: length (Å)
C1-C2: 1.510
C2=O3: 1.217
C2-N4: 1.365
N4-C5: 1.447
C5-C6: 1.534
C6-C7: 1.515
C7-C8: 1.502
C8-C9: 1.493
C9-N10: 1.429
N10-N11: 1.436
C9-C12: 1.519
C12-O13: 1.409
O13-C14: 1.433
C14-C15: 1.519
C15-C16: 1.522
C16-S17: 1.805
S17-C18: 1.805
C18-C19: 1.523
C12-C20: 1.548
C20-Br21: 1.974
C20-C22: 1.547
C22-C23: 1.535
C23-Br24: 1.947
C23-C5: 1.526
C20-C6: 1.542
C9-C7: 1.512
C19-C14: 1.520
C1-H25: 1.089
C1-H26: 1.086
C1-H27: 1.088
N4-H28: 1.003
C5-H29: 1.092
C6-H30: 1.090
C7-H31: 1.080
C8-H32: 1.077
C8-H33: 1.079
N10-H34: 1.011
N11-H35: 1.011
N11-H36: 1.015
C12-H37: 1.096
C14-H38: 1.096
C15-H39: 1.092
C15-H40: 1.093
C16-H41: 1.092
C16-H42: 1.089
C18-H43: 1.092
C18-H44: 1.089
C19-H45: 1.091
C19-H46: 1.091
C22-H47: 1.086
C22-H48: 1.089
C23-H49: 1.082

angle: value (degrees)
C1-C2-O3: 122.0
C1-C2-N4: 114.7
O3-C2-N4: 123.3
C2-N4-C5: 125.8
N4-C5-C6: 116.9
N4-C5-C23: 116.3
C6-C5-C23: 103.8
C5-C6-C7: 119.6
C5-C6-C20: 103.1
C7-C6-C20: 104.6
C6-C7-C8: 120.8
C6-C7-C9: 108.8
C8-C7-C9: 59.4
C7-C8-C9: 60.6

### CC(=O)N[C@@H]1[C@@H]2[C@H]3C[C@@]3(NN)[C@@H](OC3CCSCC3)[C@@]2(Br)C[C@@H]1Br

bond: length (Å)
C1-C2: 1.507
C2=O3: 1.216
C2-N4: 1.369
N4-C5: 1.434
C5-C6: 1.524
C6-C7: 1.515
C7-C8: 1.503
C8-C9: 1.506
C9-N10: 1.432
N10-N11: 1.422
C9-C12: 1.558
C12-O13: 1.413
O13-C14: 1.430
C14-C15: 1.520
C15-C16: 1.522
C16-S17: 1.807
S17-C18: 1.807
C18-C19: 1.521
C12-C20: 1.535
C20-Br21: 1.984
C20-C22: 1.515
C22-C23: 1.558
C23-Br24: 1.943
C23-C5: 1.583
C20-C6: 1.518
C9-C7: 1.524
C19-C14: 1.527
C1-H25: 1.090
C1-H26: 1.085
C1-H27: 1.088
N4-H28: 1.005
C5-H29: 1.087
C6-H30: 1.098
C7-H31: 1.079
C8-H32: 1.081
C8-H33: 1.080
N10-H34: 1.010
N11-H35: 1.011
N11-H36: 1.015
C12-H37: 1.092
C14-H38: 1.095
C15-H39: 1.092
C15-H40: 1.091
C16-H41: 1.089
C16-H42: 1.090
C18-H43: 1.089
C18-H44: 1.091
C19-H45: 1.093
C19-H46: 1.092
C22-H47: 1.085
C22-H48: 1.091
C23-H49: 1.085

angle: value (degrees)
C1-C2-O3: 122.6
C1-C2-N4: 114.5
O3-C2-N4: 122.8
C2-N4-C5: 120.2
N4-C5-C6: 115.4
N4-C5-C23: 117.0
C6-C5-C23: 99.7
C5-C6-C7: 129.7
C5-C6-C20: 106.7
C7-C6-C20: 105.9
C6-C7-C8: 112.3
C6-C7-C9: 104.4
C8-C7-C9: 59.7
C7-C8-C9: 60.9

### CCN1CCO[C@@H](C#N)C1

bond: length (Å)
C1-C2: 1.517
C2-N3: 1.458
N3-C4: 1.456
C4-C5: 1.513
C5-O6: 1.425
O6-C7: 1.408
C7-C8: 1.482
C8#N9: 1.156
C7-C10: 1.522
C10-N3: 1.450
C1-H11: 1.088
C1-H12: 1.088
C1-H13: 1.089
C2-H14: 1.091
C2-H15: 1.103
C4-H16: 1.103
C4-H17: 1.089
C5-H18: 1.094
C5-H19: 1.086
C7-H20: 1.089
C10-H21: 1.102
C10-H22: 1.090

angle: value (degrees)
C1-C2-N3: 113.0
C2-N3-C4: 112.5
C2-N3-C10: 110.3
C4-N3-C10: 109.0
N3-C4-C5: 109.6
C4-C5-O6: 111.2
C5-O6-C7: 111.4
O6-C7-C8: 111.0
O6-C7-C10: 111.3
C8-C7-C10: 110.8
C7-C8-N9: 179.0
C7-C10-N3: 110.1